Conformers of CP(C)[C@@]1(C(=O)OCB(O)O)CCc2c(N)cccc2[C@H]1Cl (computed, gas phase, atoms numbered as in the SMILES, hydrogens last, from a machine-learned potential, ±0.1 kcal/mol)

conformer  shape                                                                                                                        energy above the lowest (kcal/mol)
1          C1-P2-C4-C5 73°; P2-C4-C5-O6 95°; C4-C5-O7-C8 -180°; C5-O7-C8-B9 72°; O7-C8-B9-O10 16°                                       0.00
2          C1-P2-C4-C5 -156°; P2-C4-C5-O6 105°; C4-C5-O7-C8 170°; C5-O7-C8-B9 -70°; O7-C8-B9-O10 -6°                                    2.66
3          C1-P2-C4-C5 73°; P2-C4-C5-O6 94°; C4-C5-O7-C8 -179°; C5-O7-C8-B9 70°; O7-C8-B9-O10 23°                                       2.78
4          C1-P2-C4-C5 -41°; P2-C4-C5-O6 104°; C4-C5-O7-C8 180°; C5-O7-C8-B9 69°; O7-C8-B9-O10 22°                                      4.27
5          C1-P2-C4-C5 -166°; P2-C4-C5-O6 -88°; C4-C5-O7-C8 -177°; C5-O7-C8-B9 -80°; O7-C8-B9-O10 46°; hydrogen bond O10-H···O6 2.08 Å  7.41